# Calculated acidities (gas phase, 298.15 K, machine-learned potential, ±0.5 kcal/mol)

## O=C(O)c1cc(-c2ccccc2)[nH]n1

ion formed: atom | deprotonation enthalpy (kcal/mol)
O=C(O)c1cc(-c2ccccc2)[n-]n1: N | 328.1
O=C([O-])c1cc(-c2ccccc2)[nH]n1: O | 344.0

## O=C(O)c1cc(-c2ccccc2)n[nH]1

O=C([O-])c1cc(-c2ccccc2)n[nH]1: O | 329.8
O=C(O)c1cc(-c2ccccc2)n[n-]1: N | 337.5

## O=C(O)c1cc(C2CC2)[nH]n1

O=C(O)c1cc(C2CC2)[n-]n1: N | 334.4
O=C([O-])c1cc(C2CC2)[nH]n1: O | 346.5

## O=C(O)c1cc(F)n[nH]1

O=C([O-])c1cc(F)n[nH]1: O | 327.7
O=C(O)c1cc(F)n[n-]1: N | 337.1

## O=C(O)c1cc(O)[nH]n1

O=C(O)c1cc([O-])[nH]n1: O | 325.0
O=C(O)c1cc(O)[n-]n1: N | 328.7
O=C([O-])c1cc(O)[nH]n1: O | 345.4

## O=C(O)c1cc(O)n[nH]1

O=C([O-])c1cc(O)n[nH]1: O | 331.5
O=C(O)c1cc(O)n[n-]1: N | 341.4
O=C(O)c1cc([O-])n[nH]1: O | 345.8